Vibrations, calculated (gas phase, harmonic):

O=C(Nc1ncon1)[C@@H]1CCC[C@@H]2CC[C@H](/C=N/O)[C@H]21, C13H18N4O3

Vibrational wavenumbers, cm⁻¹: 24, 50, 61, 68, 81, 101, 108, 127, 161, 184, 215, 240, 250, 308, 311, 327, 343, 374, 414, 422, 435, 456, 480, 496, 520, 588, 609, 617, 677, 683, 756, 758, 792, 823, 865, 873, 886, 913, 915, 932, 932, 940, 959, 970, 974, 984, 991, 1027, 1036, 1068, 1081, 1091, 1111, 1128, 1143, 1158, 1172, 1180, 1196, 1231, 1233, 1249, 1265, 1287, 1291, 1303, 1306, 1314, 1316, 1341, 1346, 1361, 1369, 1373, 1382, 1391, 1392, 1407, 1427, 1450, 1460, 1490, 1494, 1494, 1505, 1515, 1558, 1641, 1700, 1756, 2979, 2997, 3017, 3023, 3039, 3044, 3049, 3058, 3071, 3078, 3089, 3094, 3107, 3114, 3118, 3276, 3568, 3808
Zero-point energy: 198.1 kcal/mol
Entropy at 298.15 K (vibrations below 60 cm^-1 counted as 60): 566.2 J/(mol K)
Rotational constants (GHz): 0.528, 0.272, 0.238

O=C(Nc1ncon1)[C@@H]1NCC[C@@H]2CCC[C@@H]21, C11H16N4O2

Vibrational wavenumbers, cm⁻¹: 31, 44, 67, 85, 96, 133, 159, 183, 215, 250, 307, 338, 346, 361, 407, 446, 525, 582, 607, 608, 649, 676, 690, 755, 775, 793, 816, 833, 848, 891, 899, 910, 915, 916, 937, 963, 972, 990, 1001, 1034, 1037, 1052, 1066, 1080, 1107, 1154, 1170, 1174, 1191, 1212, 1226, 1234, 1252, 1273, 1291, 1304, 1308, 1313, 1328, 1331, 1347, 1352, 1360, 1365, 1397, 1406, 1410, 1485, 1491, 1495, 1504, 1511, 1515, 1524, 1586, 1630, 1788, 2956, 2988, 3034, 3040, 3048, 3056, 3059, 3070, 3087, 3089, 3090, 3102, 3120, 3274, 3500, 3566
Zero-point energy: 175.0 kcal/mol
Entropy at 298.15 K (vibrations below 60 cm^-1 counted as 60): 503.8 J/(mol K)
Rotational constants (GHz): 1.026, 0.253, 0.242

O=C(Nc1ncon1)[C@@H]1NCC[C@H]2CCC[C@H]21, C11H16N4O2

Vibrational wavenumbers, cm⁻¹: 34, 46, 56, 82, 94, 124, 155, 189, 218, 270, 322, 334, 357, 362, 389, 474, 518, 577, 595, 608, 644, 668, 688, 730, 759, 802, 821, 850, 852, 887, 902, 910, 916, 922, 930, 959, 973, 991, 999, 1033, 1042, 1058, 1075, 1082, 1096, 1151, 1170, 1171, 1181, 1219, 1228, 1247, 1252, 1275, 1279, 1294, 1305, 1311, 1333, 1336, 1347, 1358, 1367, 1379, 1385, 1394, 1420, 1484, 1493, 1496, 1500, 1513, 1517, 1525, 1587, 1630, 1786, 2973, 2996, 3027, 3040, 3046, 3053, 3058, 3067, 3083, 3090, 3092, 3111, 3122, 3275, 3497, 3569
Zero-point energy: 175.0 kcal/mol
Entropy at 298.15 K (vibrations below 60 cm^-1 counted as 60): 504.9 J/(mol K)
Rotational constants (GHz): 1.101, 0.251, 0.223

O=C(Nc1ncon1)NC1CCCCC1, C9H14N4O2

Vibrational wavenumbers, cm⁻¹: 26, 43, 63, 83, 101, 140, 220, 233, 269, 318, 342, 354, 422, 440, 453, 468, 504, 548, 550, 601, 711, 756, 773, 801, 818, 821, 862, 908, 913, 919, 940, 944, 974, 982, 1030, 1052, 1067, 1076, 1095, 1128, 1164, 1168, 1184, 1224, 1272, 1284, 1292, 1294, 1312, 1330, 1343, 1358, 1374, 1387, 1389, 1393, 1416, 1488, 1491, 1492, 1494, 1499, 1512, 1588, 1597, 1644, 1773, 3010, 3017, 3019, 3026, 3028, 3058, 3078, 3079, 3081, 3085, 3094, 3277, 3555, 3647
Zero-point energy: 152.3 kcal/mol
Entropy at 298.15 K (vibrations below 60 cm^-1 counted as 60): 483.8 J/(mol K)
Rotational constants (GHz): 1.365, 0.282, 0.251

O=C(Nc1ncon1)c1cnc(/C=N/O)cn1, C8H6N6O3

Vibrational wavenumbers, cm⁻¹: 33, 45, 61, 62, 86, 120, 136, 197, 208, 255, 317, 357, 365, 397, 425, 444, 470, 514, 538, 609, 642, 656, 717, 731, 757, 787, 816, 875, 900, 916, 930, 946, 970, 973, 982, 1016, 1030, 1045, 1144, 1168, 1211, 1239, 1264, 1292, 1305, 1314, 1356, 1391, 1445, 1512, 1525, 1575, 1596, 1621, 1632, 1677, 1781, 3155, 3209, 3216, 3278, 3584, 3834
Zero-point energy: 98.1 kcal/mol
Entropy at 298.15 K (vibrations below 60 cm^-1 counted as 60): 506.4 J/(mol K)
Rotational constants (GHz): 1.789, 0.167, 0.153